# Enthalpies of isomers of C10H6ClFN4O2, computed (isolated molecules, 298.15 K, ±0.3 kcal/mol)

isomer: enthalpy above the lowest of these (kcal/mol)
O=C(O)c1ncccc1/N=C\n1cc(F)c(Cl)n1: 3.2
O=C(O)c1ncccc1/N=C/n1cc(F)c(Cl)n1: 0.0